## Bonds broken and formed (computed, isolated molecules, 298.15 K, bond dissociation enthalpies in kJ/mol, ±3 kJ/mol)

phenylcyclohexane (c1ccc(C2CCCCC2)cc1) + hydrogen peroxide (OO) -> OC1CCCC(c2ccccc2)C1 + water (O)
Broken: C-H in phenylcyclohexane (c1ccc(C2CCCCC2)cc1) 414.0, O-O in hydrogen peroxide (OO) 209.5
Formed: C-O in OC1CCCC(c2ccccc2)C1 401.1, H-O in water (O) 496.4
ΔH = 623.5 - 897.5 = -274.0 kJ/mol

c1coc(C2CCC(C3CC3)CC2)c1 + chloromethane (CCl) -> methane (C) + ClC1CC1C1CCC(c2ccco2)CC1
Broken: H-C in c1coc(C2CCC(C3CC3)CC2)c1 454.3, C-Cl in chloromethane (CCl) 349.7
Formed: H-C in methane (C) 438.0, C-Cl in ClC1CC1C1CCC(c2ccco2)CC1 384.6
ΔH = 804.0 - 822.6 = -18.6 kJ/mol